Bond lengths and angles, calculated (gas phase, atoms numbered as in the SMILES, hydrogens last):

C[Si](C)(C)c1ccc(F)c(S(=O)(=O)c2ccncc2C#N)c1:

bond	length (Å)
C1-Si2	1.867
Si2-C3	1.865
Si2-C4	1.862
Si2-C5	1.883
C5:C6	1.399
C6:C7	1.393
C7:C8	1.379
C8-F9	1.336
C8:C10	1.392
C10-S11	1.758
S11=O12	1.427
S11=O13	1.429
S11-C14	1.780
C14:C15	1.383
C15:C16	1.393
C16:N17	1.333
N17:C18	1.331
C18:C19	1.397
C19-C20	1.433
C20#N21	1.158
C10:C22	1.392
C22:C5	1.399
C19:C14	1.399
C1-H23	1.091
C1-H24	1.091
C1-H25	1.091
C3-H26	1.091
C3-H27	1.091
C3-H28	1.091
C4-H29	1.091
C4-H30	1.091
C4-H31	1.091
C6-H32	1.082
C7-H33	1.080
C15-H34	1.080
C16-H35	1.081
C18-H36	1.082
C22-H37	1.082

angle	value (degrees)
C1-Si2-C3	110.5
C1-Si2-C4	110.7
C1-Si2-C5	108.7
C3-Si2-C4	110.5
C3-Si2-C5	108.1
C4-Si2-C5	108.3
Si2-C5-C6	123.2
Si2-C5-C22	119.4
C6-C5-C22	117.4
C5-C6-C7	122.2
C6-C7-C8	118.7
C7-C8-F9	119.3
C7-C8-C10	121.0
F9-C8-C10	119.6

C[Si](C)(C)c1ccc(N)c2nnc(O)nc12:

bond	length (Å)
C1-Si2	1.865
Si2-C3	1.865
Si2-C4	1.871
Si2-C5	1.878
C5:C6	1.385
C6:C7	1.409
C7:C8	1.378
C8-N9	1.368
C8:C10	1.431
C10:N11	1.348
N11:N12	1.299
N12:C13	1.362
C13-O14	1.336
C13:N15	1.305
N15:C16	1.356
C16:C5	1.418
C16:C10	1.417
C1-H17	1.089
C1-H18	1.091
C1-H19	1.092
C3-H20	1.091
C3-H21	1.089
C3-H22	1.091
C4-H23	1.091
C4-H24	1.091
C4-H25	1.091
C6-H26	1.083
C7-H27	1.082
N9-H28	1.003
N9-H29	1.006
O14-H30	0.964

angle	value (degrees)
C1-Si2-C3	110.4
C1-Si2-C4	109.3
C1-Si2-C5	110.4
C3-Si2-C4	109.4
C3-Si2-C5	110.1
C4-Si2-C5	107.2
Si2-C5-C6	123.1
Si2-C5-C16	121.3
C6-C5-C16	115.6
C5-C6-C7	124.2
C6-C7-C8	120.6
C7-C8-N9	123.9
C7-C8-C10	117.3
N9-C8-C10	118.7

C[Si](C)(C)c1ccc(NC(=O)Nc2ccsc2)cc1:

bond	length (Å)
C1-Si2	1.866
Si2-C3	1.867
Si2-C4	1.868
Si2-C5	1.875
C5:C6	1.401
C6:C7	1.389
C7:C8	1.396
C8-N9	1.410
N9-C10	1.387
C10=O11	1.216
C10-N12	1.366
N12-C13	1.399
C13:C14	1.426
C14:C15	1.364
C15:S16	1.707
S16:C17	1.713
C8:C18	1.393
C18:C19	1.390
C19:C5	1.399
C17:C13	1.369
C1-H20	1.091
C1-H21	1.091
C1-H22	1.091
C3-H23	1.091
C3-H24	1.091
C3-H25	1.090
C4-H26	1.091
C4-H27	1.091
C4-H28	1.091
C6-H29	1.084
C7-H30	1.082
N9-H31	1.006
N12-H32	1.005
C14-H33	1.080
C15-H34	1.076
C17-H35	1.073
C18-H36	1.082
C19-H37	1.083

angle	value (degrees)
C1-Si2-C3	110.2
C1-Si2-C4	110.1
C1-Si2-C5	109.4
C3-Si2-C4	109.5
C3-Si2-C5	109.0
C4-Si2-C5	108.7
Si2-C5-C6	120.5
Si2-C5-C19	122.5
C6-C5-C19	117.0
C5-C6-C7	121.9
C6-C7-C8	119.9
C7-C8-N9	120.9
C7-C8-C18	119.2
N9-C8-C18	119.9

C[Si](C)(C)c1ccc(Nc2c(N)ccc3ccnnc23)c(NN)c1:

bond	length (Å)
C1-Si2	1.869
Si2-C3	1.869
Si2-C4	1.868
Si2-C5	1.871
C5:C6	1.395
C6:C7	1.394
C7:C8	1.388
C8-N9	1.413
N9-C10	1.400
C10:C11	1.386
C11-N12	1.386
C11:C13	1.421
C13:C14	1.367
C14:C15	1.415
C15:C16	1.399
C16:C17	1.374
C17:N18	1.355
N18:N19	1.304
N19:C20	1.360
C8:C21	1.410
C21-N22	1.396
N22-N23	1.410
C21:C24	1.391
C24:C5	1.404
C20:C10	1.424
C20:C15	1.415
C1-H25	1.091
C1-H26	1.091
C1-H27	1.091
C3-H28	1.091
C3-H29	1.091
C3-H30	1.091
C4-H31	1.091
C4-H32	1.091
C4-H33	1.091
C6-H34	1.083
C7-H35	1.082
N9-H36	1.016
N12-H37	1.006
N12-H38	1.007
C13-H39	1.083
C14-H40	1.081
C16-H41	1.082
C17-H42	1.080
N22-H43	1.009
N23-H44	1.016
N23-H45	1.011
C24-H46	1.082

angle	value (degrees)
C1-Si2-C3	109.8
C1-Si2-C4	109.6
C1-Si2-C5	109.4
C3-Si2-C4	109.3
C3-Si2-C5	109.3
C4-Si2-C5	109.4
Si2-C5-C6	120.6
Si2-C5-C24	121.5
C6-C5-C24	117.9
C5-C6-C7	121.1
C6-C7-C8	120.5
C7-C8-N9	123.8
C7-C8-C21	119.5
N9-C8-C21	116.7

C[Si](C)(C)c1ccc(Oc2ccccc2[N+](=O)[O-])cc1:

bond	length (Å)
C1-Si2	1.867
Si2-C3	1.868
Si2-C4	1.869
Si2-C5	1.873
C5:C6	1.399
C6:C7	1.392
C7:C8	1.388
C8-O9	1.382
O9-C10	1.361
C10:C11	1.391
C11:C12	1.387
C12:C13	1.392
C13:C14	1.386
C14:C15	1.389
C15-N16	1.463
N16=O17	1.223
N16-O18	1.221
C8:C19	1.387
C19:C20	1.388
C20:C5	1.401
C15:C10	1.397
C1-H21	1.091
C1-H22	1.091
C1-H23	1.091
C3-H24	1.091
C3-H25	1.090
C3-H26	1.091
C4-H27	1.091
C4-H28	1.091
C4-H29	1.091
C6-H30	1.084
C7-H31	1.081
C11-H32	1.080
C12-H33	1.080
C13-H34	1.079
C14-H35	1.079
C19-H36	1.080
C20-H37	1.082

angle	value (degrees)
C1-Si2-C3	110.1
C1-Si2-C4	109.8
C1-Si2-C5	109.3
C3-Si2-C4	109.4
C3-Si2-C5	109.2
C4-Si2-C5	109.0
Si2-C5-C6	120.6
Si2-C5-C20	122.3
C6-C5-C20	117.1
C5-C6-C7	122.1
C6-C7-C8	118.7
C7-C8-O9	122.7
C7-C8-C19	121.0
O9-C8-C19	116.2

C[Si](C)(C)c1ccc(S(C)(=O)=O)cc1/C=N\O:

bond	length (Å)
C1-Si2	1.867
Si2-C3	1.867
Si2-C4	1.870
Si2-C5	1.894
C5:C6	1.401
C6:C7	1.390
C7:C8	1.388
C8-S9	1.766
S9-C10	1.767
S9=O11	1.433
S9=O12	1.433
C8:C13	1.388
C13:C14	1.396
C14-C15	1.475
C15=N16	1.280
N16-O17	1.398
C14:C5	1.413
C1-H18	1.091
C1-H19	1.090
C1-H20	1.090
C3-H21	1.092
C3-H22	1.089
C3-H23	1.091
C4-H24	1.092
C4-H25	1.089
C4-H26	1.091
C6-H27	1.081
C7-H28	1.081
C10-H29	1.086
C10-H30	1.088
C10-H31	1.086
C13-H32	1.079
C15-H33	1.082
O17-H34	0.960

angle	value (degrees)
C1-Si2-C3	108.7
C1-Si2-C4	108.1
C1-Si2-C5	108.2
C3-Si2-C4	111.2
C3-Si2-C5	110.1
C4-Si2-C5	110.6
Si2-C5-C6	118.1
Si2-C5-C14	124.1
C6-C5-C14	117.8
C5-C6-C7	122.1
C6-C7-C8	118.6
C7-C8-S9	119.6
C7-C8-C13	121.3
S9-C8-C13	119.1